Bond strengths of NC=CC=CC=CCl, computed (gas phase, 298.15 K, from a machine-learned potential, ±0.5 kcal/mol)

bond: radicals formed, bond dissociation enthalpy (kcal/mol)
- N-H: [NH]C=CC=CC=CCl + [H] (hydrogen atom), 78.2
- C-Cl: [CH]=CC=CC=CN + [Cl] (chlorine atom), 96.6
- C-H: NC=CC=C[C]=CCl + [H] (hydrogen atom), 97.6
- C-H: NC=[C]C=CC=CCl + [H] (hydrogen atom), 100.7
- C-H: NC=C[C]=CC=CCl + [H] (hydrogen atom), 101.6
- C-H: NC=CC=[C]C=CCl + [H] (hydrogen atom), 103.6
- C-N: [NH2] (amino radical) + [CH]=CC=CC=CCl, 104.7
- C-H: N[C]=CC=CC=CCl + [H] (hydrogen atom), 107.5
- C-H: NC=CC=CC=[C]Cl + [H] (hydrogen atom), 109.8
- C-C: [CH]=CC=CN + [CH]=CCl, 119.9
- C-C: [CH]=CN + [CH]=CC=CCl, 121.1